# Bonds broken and formed (computed, isolated molecules, 298.15 K, bond dissociation enthalpies in kJ/mol, ±2 kJ/mol)

NCCC=NCC(N)=O + C -> CCN + CC=NCC(N)=O
Broken: C-C in NCCC=NCC(N)=O 298.0, C-H in C 438.0
Formed: C-C in CCN 345.1, C-H in CC=NCC(N)=O 380.6
ΔH = 736.0 - 725.7 = 10.3 kJ/mol